# Enthalpies of isomers, calculated (isolated molecules, 298.15 K)

## C8H9FO (±0.009 eV)

{"isomer": "C=C[C@H](C#CC)O/C=C/F", "delta_h_relative_to_the_lowest_isomer_listed_ev": 0.031}
{"isomer": "C=C[C@H](C#CC)O/C=C\\F", "delta_h_relative_to_the_lowest_isomer_listed_ev": 0.000}

## C9H16O2 (±0.02 eV)

{"isomer": "C=CC[C@](O)(CC(=C)C)OC", "delta_h_relative_to_the_lowest_isomer_listed_ev": 1.532}
{"isomer": "CC[C@H]1C[C@H](OC)CCC1=O", "delta_h_relative_to_the_lowest_isomer_listed_ev": 0.512}
{"isomer": "CC(C)[C@H]1CCC(=O)[C@@H](O)C1", "delta_h_relative_to_the_lowest_isomer_listed_ev": 0.000}

## C3H6FNOS2 (±0.016 eV)

{"isomer": "ON[C@H]1CS[C@H](F)S1", "delta_h_relative_to_the_lowest_isomer_listed_ev": 2.120}
{"isomer": "NC(=O)CSSCF", "delta_h_relative_to_the_lowest_isomer_listed_ev": 0.000}

## C5H8O3S (±0.008 eV)

{"isomer": "CO[C@H]1C[C@@H](S)OC1=O", "delta_h_relative_to_the_lowest_isomer_listed_ev": 0.029}
{"isomer": "CO[C@H]1C[C@H](S)OC1=O", "delta_h_relative_to_the_lowest_isomer_listed_ev": 0.000}